Computed positions (Å) and forces (eV/Å, ±0.009), distorted molecules. Atoms in the order of the SMILES, hydrogens last

## C[Si](C)(C)C/C=C/C1CC1

Energy above the relaxed shape: 0.314 eV

28
positions, forces
C 0.114 2.319 -0.346 0.179 -1.419 -1.044
Si -1.457 1.339 -0.550 0.180 -0.463 -0.863
C -1.641 0.761 -2.356 0.223 -0.781 1.409
C -2.912 2.388 -0.134 0.201 1.412 0.246
C -1.388 -0.169 0.582 0.216 -0.223 -0.819
C -0.263 -1.125 0.196 -2.535 1.472 0.169
C 0.841 -1.227 0.876 1.994 -0.507 1.962
C 1.923 -2.148 0.485 1.231 0.409 1.012
C 2.754 -2.859 1.543 -0.203 1.290 -0.068
C 3.386 -1.717 0.780 -0.861 -1.006 -0.649
H 0.197 2.674 0.638 0.180 0.549 1.429
H 0.986 1.681 -0.561 -0.247 0.168 0.133
H 0.155 3.144 -1.019 -0.022 0.721 -0.517
H -1.703 1.577 -3.015 -0.050 1.207 -0.896
H -0.788 0.166 -2.640 0.438 -0.168 -0.131
H -2.505 0.135 -2.532 -0.361 -0.105 0.161
H -3.828 1.857 -0.229 -0.833 -0.543 -0.139
H -2.858 2.735 0.905 0.021 -0.013 -0.139
H -2.998 3.301 -0.769 0.190 -0.637 0.348
H -2.370 -0.645 0.528 0.018 -0.195 -0.007
H -1.269 0.186 1.592 0.156 0.077 0.529
H -0.426 -1.690 -0.692 0.082 -0.382 -0.615
H 0.992 -0.713 1.868 -0.266 -0.300 -1.187
H 1.746 -2.703 -0.410 0.040 -0.194 -0.468
H 3.075 -3.851 1.358 0.252 -0.655 -0.267
H 2.547 -2.647 2.577 -0.263 -0.037 0.178
H 3.494 -0.776 1.287 0.123 0.115 0.049
H 4.124 -1.972 0.026 -0.085 0.209 0.188

## C/N=C(/F)COC(C)=O

Energy above the relaxed shape: 8.271 eV

17
positions, forces
C -1.563 1.210 -1.672 -1.528 6.144 4.924
N -0.080 1.289 -2.091 -7.779 -1.295 0.684
C 0.364 0.169 -1.700 1.593 7.182 -0.126
F 1.599 0.354 -1.822 8.556 -1.492 -1.382
C 0.230 -0.770 -0.748 -9.713 -11.208 -0.986
O 0.751 -1.202 0.403 2.878 2.451 3.331
C 0.402 -0.326 1.438 0.649 -0.191 1.657
C 1.302 -0.569 2.774 3.889 -3.294 -14.109
O -0.530 0.417 1.307 0.715 0.010 0.433
H -1.987 0.904 -0.359 2.166 0.805 -3.713
H -2.096 2.374 -1.652 1.845 -3.152 -0.443
H -2.259 0.645 -2.146 -1.240 -1.885 -2.265
H 0.430 -1.801 -1.408 -0.610 2.255 1.074
H -1.106 -0.957 -0.518 3.659 0.731 -1.162
H 1.347 -1.557 2.681 0.351 -4.155 1.127
H 0.948 -0.101 3.410 -6.293 6.913 11.216
H 2.253 -0.157 2.530 0.861 0.180 -0.264

## C=C/C=C\C(=O)CC(F)(F)F

Energy above the relaxed shape: 6.974 eV

18
positions, forces
C 0.606 1.682 -3.294 3.570 1.886 -3.925
C 0.179 0.949 -2.345 -1.728 -0.943 4.435
C 1.237 0.770 -1.269 -11.009 -4.997 2.942
C 0.669 0.010 -0.172 5.504 0.139 2.836
C -0.676 -0.625 0.376 11.781 1.679 5.182
O -1.421 -0.723 -0.402 -13.023 -1.245 -11.052
C -0.816 -1.466 1.589 11.843 5.442 1.428
C -0.738 -0.501 2.761 11.494 -10.235 1.500
F 0.502 0.155 2.970 -0.265 -1.405 -0.902
F -1.499 0.297 2.913 -12.641 13.737 -1.034
F -0.961 -1.215 3.888 1.417 -2.894 1.475
H 1.709 1.847 -3.536 -1.319 -0.134 1.148
H 0.082 2.085 -4.081 -1.766 0.545 -1.586
H -0.996 0.671 -2.146 3.460 0.721 -0.437
H 2.193 0.877 -1.415 4.991 0.715 -0.660
H 1.488 -0.396 0.597 -1.278 1.275 -1.497
H 0.056 -2.141 1.674 -1.055 -0.059 0.010
H -1.683 -1.714 1.640 -9.977 -4.229 0.136